Effects of one substituent (computed, gas phase, 298.15 K, ±2 kJ/mol):

Bond dissociation enthalpy:

substituent	molecule	product	bond dissociation enthalpy (kJ/mol)
bromo	CN(C)C(N)C(=O)NCBr	CN(C)C(N)C([NH])=O + [CH2]Br	416.9
benzyl	CN(C)C(N)C(=O)NCCc1ccccc1	CN(C)C(N)C([NH])=O + [CH2]Cc1ccccc1	422.6
amino	CN(C)C(N)C(=O)NCN	CN(C)C(N)C([NH])=O + [CH2]N	399.3
ethyl	CCCNC(=O)C(N)N(C)C	[CH2]CC + CN(C)C(N)C([NH])=O	416.6
hydroxy	CN(C)C(N)C(=O)NCO	CN(C)C(N)C([NH])=O + [CH2]O	422.9

Deprotonation enthalpy:

substituent	molecule	product	deprotonation enthalpy (kJ/mol)
acetyl	CC(=O)c1cccc(CCC(N)=O)c1	CC(=O)c1cccc(C[CH-]C(N)=O)c1	1521.0
cyano	N#Cc1cccc(CCC(N)=O)c1	N#Cc1cccc(C[CH-]C(N)=O)c1	1513.4
ethynyl	C#Cc1cccc(CCC(N)=O)c1	C#Cc1cccc(C[CH-]C(N)=O)c1	1535.4
formyl	NC(=O)CCc1cccc(C=O)c1	NC(=O)[CH-]Cc1cccc(C=O)c1	1521.7
methoxycarbonyl	COC(=O)c1cccc(CCC(N)=O)c1	COC(=O)c1cccc(C[CH-]C(N)=O)c1	1534.5